Computed geometry (gas phase, Å, at the energy minimum):

22
C6H11BO4
O -0.6428 -0.9104 0.4937
H 2.5760 1.3378 -0.8001
H 1.0888 -1.3759 -0.6114
C 0.7004 0.8693 0.7535
C 0.4493 0.6869 -0.7097
H -2.1872 -1.5970 -0.7768
H -0.7901 -1.7649 -3.8261
H -1.3538 -0.7678 3.0582
H 1.4607 2.5216 -1.5707
O -2.0027 -1.7044 -1.7175
H -0.3990 0.6659 3.4569
H 1.5568 0.2645 1.0807
O 1.1784 2.2190 0.5156
H -0.4758 1.2194 -0.9420
C 0.1706 -0.7988 -0.7485
H -1.4109 0.9133 1.1956
B -0.7137 -1.3471 -1.9383
C 1.5635 1.7430 -0.8221
O -0.1664 -1.4271 -3.1796
H 0.4086 -0.8242 2.9352
C -0.4683 -0.1948 2.7916
C -0.5424 0.2717 1.3619

Structure: C[C@@H]1O[C@@H](B(O)O)[C@@H]2CO[C@H]21

22
C6H11BO4
O -1.3497 2.3688 -1.7923
C 0.4287 -0.8409 -1.8278
H 1.7770 -0.9251 1.4574
H -1.4078 0.8712 0.6255
C -0.5278 0.7531 -0.0183
C -0.6315 -0.5832 -0.7488
H -1.1713 -0.7567 2.3086
H 0.1930 -0.1955 3.2799
C -0.1114 -0.9071 2.5157
H 1.4147 2.3230 -0.2827
H -1.6489 -0.8641 -0.9997
C 0.2174 -1.5518 0.1042
O 1.1865 -1.6991 -0.9481
H -1.1249 3.1388 -2.3191
H 0.0753 -1.3847 -2.7035
H -0.2047 -2.5099 0.4071
H 0.0156 -1.9163 2.9061
H 1.0123 0.0268 -2.1412
O 0.8186 2.7188 -0.9282
C 0.7255 -0.7171 1.2646
O 0.6554 0.6331 0.7912
B -0.3417 2.0180 -0.9505

Structure: C[C@@H]1O[C@@H](B(O)O)[C@H]2CO[C@H]21

22
C6H11BO4
C 0.6337 -0.0188 -1.1556
C -1.5826 -0.0696 -0.1687
O 1.6358 -1.0076 2.1844
H -3.0257 0.1948 1.3913
H 1.8006 1.8684 -1.3530
H -2.1051 -0.8853 -0.6876
O 2.8859 -1.7593 0.3292
H 3.5777 -1.8342 0.9903
O -0.1954 1.9035 -0.7005
H 1.5540 1.3663 0.3425
C 0.4729 -1.0961 -0.0840
B 1.7215 -1.3062 0.8642
H -2.0187 1.6193 1.0606
C 1.1363 1.3453 -0.6660
H 1.0655 -0.3867 -2.0804
H 0.1897 -2.0338 -0.5807
H -1.2530 0.8065 -2.1541
C -0.7457 0.6704 -1.1993
H -3.3220 1.1748 -0.0495
O -0.6235 -0.6405 0.7226
C -2.5489 0.7835 0.6107
H 0.7469 -0.6947 2.3837

Structure: C[C@@H]1O[C@H](B(O)O)[C@@H]2CO[C@@H]21

25
C6H13BBrNO3
H 0.3743 -2.2651 -1.0170
H -2.1427 -0.7632 1.8585
C -1.8463 0.2741 1.6949
H -2.7322 0.8669 1.4734
H 2.0191 -2.3878 0.8909
H 0.6276 3.3773 0.8195
H 1.6395 0.4065 -0.2813
O -1.2043 2.6176 -0.5687
O 0.5368 2.4410 1.0115
O 0.2460 -0.4769 0.9670
B -0.4673 1.8745 0.2986
H -1.8532 2.0484 -0.9980
C 2.3848 -1.3963 0.6253
H -1.9750 -1.0441 -0.4288
C 0.6590 -1.2383 -1.2412
C 1.2755 -0.5921 -0.0067
H -0.1607 0.5408 -2.0914
C -0.5295 -0.4216 -1.7273
N -1.4936 -0.1807 -0.6567
H 3.2249 -1.4996 -0.0570
Br 1.9600 -1.3515 -2.6879
H -1.3826 0.6460 2.6053
C -0.8538 0.3377 0.5450
H -1.0262 -0.9174 -2.5590
H 2.7199 -0.8964 1.5311

Structure: C[C@@H]1O[C@@](C)(B(O)O)NC[C@H]1Br

25
C6H13BBrNO3
C -1.8934 -0.0819 -0.4609
C 0.8717 0.5358 0.0183
H 3.2678 2.1515 1.7757
H 1.0376 -0.0730 -2.0793
H 1.0401 -0.2751 2.3889
N -0.0852 1.5939 -0.2451
H -0.4831 -1.4150 -1.2478
Br -2.7919 0.3960 1.2123
H -0.5551 -3.1653 0.4459
H -1.9383 1.9826 -1.1066
H -1.6653 -2.2105 1.4413
H -2.1951 -2.8262 -0.1303
B 1.8371 0.9848 1.2126
C 1.6695 0.2097 -1.2386
H -0.8943 0.9251 -2.0463
H 2.3557 -0.6120 -1.0392
O 1.7225 0.4046 2.4314
C -1.2278 1.1624 -1.0332
H -2.6860 -0.4513 -1.1081
H -0.4281 1.9740 0.6289
C -1.3479 -2.4207 0.4226
H 2.2436 1.0873 -1.5253
O 0.2327 -0.6705 0.5353
C -0.8430 -1.1625 -0.2401
O 2.7563 1.9563 0.9875

Structure: C[C@@H]1O[C@](C)(B(O)O)NC[C@@H]1Br

25
C6H13BBrNO3
H -0.6965 -1.1119 1.9436
H 0.7842 0.4648 -2.7636
H 2.2993 2.2731 0.0338
O -1.3730 -1.8018 -2.7250
C 0.7851 -1.8404 -0.2740
C 1.3945 2.3410 0.6342
H 1.4282 0.2747 1.2194
H -2.2583 -0.3197 1.8528
C -0.5755 0.9827 1.4899
C 0.7476 0.9803 0.7313
C -1.2725 -0.3676 1.3948
H -2.0865 -0.1823 -0.4512
H 0.7117 3.0415 0.1541
H 1.6527 2.7177 1.6209
H -1.8115 -2.2228 -1.9818
H 0.3475 -2.8091 -0.5088
C -0.1576 -0.7261 -0.7330
O 0.2272 -0.1780 -3.2121
Br -0.2778 1.4003 3.3695
B -0.4503 -0.9042 -2.2965
H -1.2134 1.7791 1.1084
H 1.7357 -1.7512 -0.7975
H 0.9837 -1.8174 0.7956
O 0.4847 0.5628 -0.6071
N -1.4092 -0.7854 0.0023

Structure: C[C@@H]1O[C@](C)(B(O)O)NC[C@H]1Br